Enthalpies of isomers (calculated, isolated molecules, 298.15 K)

C10H12F3N3O2 (±0.8 kcal/mol)

isomer: relative enthalpy (kcal/mol)
- CC(C)(C)CC(=O)c1cc(OC(F)(F)F)nnn1: 41.3
- O=C(C[C@@]1(OC(F)(F)F)CCCN1)c1ccn[nH]1: 9.1
- Nc1ncc(C(=O)[C@@H]2CCCN[C@H]2C(F)(F)F)o1: 0.9
- CCc1nc2c(nc1OC(F)(F)F)N(CO)CC2: 0.0

C7H9N3O3 (±0.2 kcal/mol)

- CC(=O)/C(=N\O)NCc1ccon1: 4.6
- CC(=O)/C(=N/O)NCc1ccon1: 0.0

C8H15F2N (±0.2 kcal/mol)

- C/N=C(/CC(C)(C)C)C(F)F: 2.0
- C/N=C(\CC(C)(C)C)C(F)F: 0.0

C10H19F2NOSSi (±0.3 kcal/mol)

- C[Si](C)(C)CS[C@@H]1C[C@H]1NC(=O)CC(F)F: 0.8
- C[Si](C)(C)CS[C@@H]1C[C@@H]1NC(=O)CC(F)F: 0.0